## Calculated acidities (isolated molecules, 298.15 K, machine-learned potential, ±0.5 kcal/mol)

### CSCNc1cccc(SC)c1

ion formed           atom  deprotonation enthalpy (kcal/mol)
CSC[N-]c1cccc(SC)c1  N     353.0

### O=C(O)CCC(=O)NO

ion formed           atom  deprotonation enthalpy (kcal/mol)
O=C(O)CCC(=O)[N-]O   N     323.9
O=C([O-])CCC(=O)NO   O     327.7
O=C(O)CCC(=O)N[O-]   O     336.6
O=C(O)[CH-]CC(=O)NO  C     349.4
O=C(O)C[CH-]C(=O)NO  C     349.5

### CC(=O)CCP(C)(C)=O

ion formed              atom  deprotonation enthalpy (kcal/mol)
CC(=O)[CH-]CP(C)(C)=O   C     353.3
[CH2-]C(=O)CCP(C)(C)=O  C     356.9

### C=Cc1cscc1O

ion formed      atom  deprotonation enthalpy (kcal/mol)
C=Cc1cscc1[O-]  O     345.0

### COC(=O)c1cc(OC(C)=O)cc(C(F)(F)F)n1

ion formed                               atom  deprotonation enthalpy (kcal/mol)
[CH2-]C(=O)Oc1cc(C(=O)OC)nc(C(F)(F)F)c1  C     346.6

### CON(C(=O)O)C1CO1

ion formed           atom  deprotonation enthalpy (kcal/mol)
CON(C(=O)[O-])C1CO1  O     333.8

### CSc1nc(N(C)C(=O)c2nc(N)oc2C(CO)OCF)ns1

ion formed                                  atom  deprotonation enthalpy (kcal/mol)
CSc1nc(N(C)C(=O)c2nc([NH-])oc2C(CO)OCF)ns1  N     339.6
CSc1nc(N(C)C(=O)c2nc(N)oc2C(C[O-])OCF)ns1   O     356.3

### O=C(O)Cc1cnco1

ion formed          atom  deprotonation enthalpy (kcal/mol)
O=C([O-])Cc1cnco1   O     335.9
O=C(O)[CH-]c1cnco1  C     345.3

### C#CCCC(=O)S

ion formed       atom  deprotonation enthalpy (kcal/mol)
C#CCCC(=O)[S-]   S     332.0
C#CC[CH-]C(=O)S  C     354.9
[C-]#CCCC(=O)S   C     365.8

### C#CC=CC(=O)COC(F)(F)F

ion formed                 atom  deprotonation enthalpy (kcal/mol)
C#CC=CC(=O)[CH-]OC(F)(F)F  C     343.5
[C-]#CC=CC(=O)COC(F)(F)F   C     353.8